Bonds broken and formed (computed, isolated molecules, 298.15 K, bond dissociation enthalpies in kJ/mol, ±2 kJ/mol)

Sc1ccc(C2CC2)o1 + methane (C) → Cc1ccc(S)o1 + cyclopropane (C1CC1): ΔH 18 kJ/mol
  broken: C-C in Sc1ccc(C2CC2)o1 507, C-H in methane (C) 438
  formed: C-C in Cc1ccc(S)o1 472, C-H in cyclopropane (C1CC1) 455